**Computed electron affinities of radicals (isolated molecules, 298.15 K, from a machine-learned potential, ±1.9 kJ/mol)**

radical	anion	electron affinity (kJ/mol)
[CH2]C(=O)CC(=O)OCF	[CH2-]C(=O)CC(=O)OCF	231
CC(=O)[CH]C(=O)OCF	CC(=O)[CH-]C(=O)OCF	299
COC(=O)[C](C)CS	COC(=O)[C-](C)CS	168
COC(=O)C(C)C[S]	COC(=O)C(C)C[S-]	217
[C]#CC=COC	[C-]#CC=COC	266
N#CC1=C[N]C=C1N	N#Cc1c[n-]cc1N	243
N#Cc1c[nH]cc1[NH]	N#Cc1c[nH]cc1[NH-]	142